Distorted molecules, calculated positions (Å) and forces (eV/Å, ±0.009). Atoms in the order of the SMILES, hydrogens last

C#CC[C@@H](Cl)CC=O:

Energy above the relaxed shape: 0.894 eV

C1: at (-1.813, -1.872, 0.669); force (-3.868, -16.526, 5.863)
C2: at (-1.583, -0.859, 0.312); force (3.149, 13.544, -4.782)
C3: at (-1.242, 0.478, -0.166); force (-0.007, 0.012, 0.007)
C4: at (0.071, 1.007, 0.409); force (-0.054, -0.012, -0.053)
Cl5: at (-0.117, 1.304, 2.168); force (0.008, 0.004, 0.008)
C6: at (1.248, 0.076, 0.199); force (-0.034, 0.030, -0.001)
C7: at (1.660, -0.046, -1.241); force (-0.012, -0.010, -0.008)
O8: at (1.171, 0.585, -2.148); force (0.010, 0.003, -0.004)
H9: at (-2.079, -2.942, 1.055); force (0.739, 2.939, -1.063)
H10: at (-2.042, 1.173, 0.086); force (0.016, 0.013, -0.013)
H11: at (-1.142, 0.465, -1.252); force (0.002, 0.021, 0.013)
H12: at (0.275, 1.977, -0.036); force (0.012, -0.005, 0.016)
H13: at (2.117, 0.432, 0.756); force (0.021, 0.000, 0.013)
H14: at (1.022, -0.920, 0.587); force (0.008, -0.013, 0.005)
H15: at (2.476, -0.763, -1.436); force (0.008, -0.001, 0.002)

Bond to hydrogen, length, relaxed length, force on H away from its neighbour:
C1–H9 1.168 1.061 -3.212
C3–H10 1.089 1.089 -0.006
C3–H11 1.091 1.091 -0.013
C4–H12 1.087 1.087 -0.009
C6–H13 1.092 1.092 0.023
C6–H14 1.093 1.093 0.012
C7–H15 1.104 1.104 0.006

COc1ccc(/C=C/[C@@H](O)S)cc1:

Energy above the relaxed shape: 1.207 eV

C1: at (3.672, -3.004, -0.220); force (-3.809, 0.283, -1.187)
O2: at (3.504, -1.769, 0.452); force (2.356, -1.248, 0.355)
C3: at (2.357, -1.161, 0.343); force (-0.391, 1.971, 0.830)
C4: at (1.308, -1.578, -0.373); force (-2.789, -1.228, -1.640)
C5: at (0.115, -0.827, -0.354); force (0.281, 0.157, -0.249)
C6: at (0.053, 0.374, 0.390); force (-4.614, -0.465, -2.343)
C7: at (-1.221, 1.218, 0.353); force (0.908, -2.055, -0.214)
C8: at (-2.420, 0.828, -0.099); force (1.278, 0.154, 0.396)
C9: at (-3.600, 1.665, -0.056); force (0.885, 4.645, -1.335)
O10: at (-3.326, 2.995, 0.603); force (1.616, -3.238, -0.009)
S11: at (-4.190, 2.093, -1.788); force (-0.349, -0.546, 0.403)
C12: at (1.120, 0.807, 1.084); force (0.597, 0.104, -0.309)
C13: at (2.230, 0.065, 1.000); force (4.914, -0.277, 2.579)
H14: at (4.621, -3.346, -0.028); force (1.966, -0.792, 0.559)
H15: at (2.845, -3.737, 0.065); force (1.259, 0.713, 0.052)
H16: at (3.509, -2.858, -1.310); force (0.411, -0.026, 0.474)
H17: at (1.319, -2.498, -0.964); force (0.048, 0.403, 0.251)
H18: at (-0.696, -1.183, -1.027); force (0.492, 0.530, 0.828)
H19: at (-1.166, 2.170, 0.789); force (0.205, 1.210, 0.534)
H20: at (-2.588, -0.127, -0.540); force (-0.025, -0.634, -0.192)
H21: at (-4.403, 1.204, 0.397); force (-1.861, -0.939, 0.928)
H22: at (-4.052, 3.567, 0.496); force (-1.486, 0.632, -0.482)
H23: at (-3.022, 2.490, -2.300); force (0.164, -0.048, 0.269)
H24: at (1.139, 1.746, 1.541); force (-0.120, 1.125, 0.849)
H25: at (3.187, 0.362, 1.616); force (-1.935, -0.432, -1.345)

Bond to hydrogen, length, relaxed length, force on H away from its neighbour:
C1–H14 1.027 1.084 2.185
C1–H15 1.141 1.091 -1.357
C1–H16 1.112 1.092 -0.528
C4–H17 1.094 1.079 -0.474
C5–H18 1.112 1.081 -1.029
C7–H19 1.049 1.083 1.331
C8–H20 1.065 1.082 0.652
C9–H21 1.031 1.095 2.278
O10–H22 0.930 0.959 1.603
S11–H23 1.336 1.340 0.026
C12–H24 1.044 1.082 1.381
C13–H25 1.176 1.081 -2.388